## Computed geometry (gas phase, Å, at the energy minimum)

### C#C[C@@H]1c2cnsc2[C@@H](/C(=N\c2cnncn2)NN)N[C@@H]1F, C12H11FN8S

Rotational constants (GHz): 0.436, 0.185, 0.171

33
C12H11FN8S
C 0.21 2.73 4.59
C 0.53 2.13 3.59
C 0.93 1.40 2.39
C 0.21 1.89 1.15
C -0.18 3.21 0.85
N -0.82 3.38 -0.29
S -1.00 1.93 -1.04
C -0.18 1.03 0.16
C 0.11 -0.44 0.16
C 0.84 -0.87 -1.12
N 0.33 -1.50 -2.13
C -1.02 -1.66 -2.28
C -1.50 -2.83 -2.92
N -2.78 -3.03 -3.13
N -3.66 -2.09 -2.74
C -3.17 -1.01 -2.15
N -1.89 -0.74 -1.89
N 2.15 -0.58 -1.13
N 3.00 -0.96 -2.17
N 1.00 -0.75 1.29
C 0.70 -0.10 2.52
F -0.63 -0.32 2.90
H -0.08 3.25 5.46
H 2.01 1.53 2.26
H -0.01 4.07 1.49
H -0.83 -0.99 0.22
H -0.82 -3.59 -3.26
H -3.90 -0.27 -1.85
H 2.58 -0.38 -0.24
H 2.85 -0.31 -2.94
H 2.67 -1.86 -2.51
H 1.03 -1.75 1.43
H 1.32 -0.52 3.31

### O=C(S)C1CC1, C4H6OS

Rotational constants (GHz): 6.528, 1.829, 1.606

12
C4H6OS
O 1.35 0.44 -1.26
C 0.39 0.89 -0.70
S -0.19 2.56 -0.96
C -0.44 0.15 0.28
C -0.58 -1.34 0.04
C 0.29 -0.86 1.14
H 0.77 2.85 -1.84
H -1.27 0.68 0.71
H -1.54 -1.78 0.29
H -0.10 -1.72 -0.85
H -0.05 -0.96 2.16
H 1.36 -0.92 0.99

### CO[C@@H]1CCCC[C@@]1(NO)C(F)F, C8H15F2NO2

Rotational constants (GHz): 0.889, 0.787, 0.595

28
C8H15F2NO2
C 1.22 2.86 0.47
O 1.04 1.69 -0.30
C 0.29 0.69 0.37
C 1.21 -0.21 1.19
C 0.46 -1.36 1.83
C -0.27 -2.17 0.77
C -1.21 -1.28 -0.03
C -0.51 -0.09 -0.68
N 0.46 -0.56 -1.68
O -0.28 -1.13 -2.78
C -1.59 0.77 -1.34
F -2.33 1.40 -0.38
F -1.06 1.74 -2.12
H 1.81 3.55 -0.13
H 1.75 2.66 1.40
H 0.25 3.32 0.70
H -0.44 1.17 1.04
H 1.71 0.40 1.94
H 1.98 -0.60 0.52
H -0.27 -0.97 2.55
H 1.15 -1.99 2.40
H -0.83 -2.99 1.22
H 0.47 -2.61 0.09
H -1.72 -1.85 -0.81
H -1.99 -0.89 0.64
H 0.88 0.27 -2.08
H 0.10 -2.01 -2.85
H -2.26 0.18 -1.95

### CCOc1cc(C(C)=O)cc(C)c1CO, C12H16O3

Rotational constants (GHz): 0.742, 0.441, 0.284

31
C12H16O3
C 2.13 -3.35 -1.76
C 1.07 -2.67 -0.93
O 1.29 -1.26 -1.04
C 0.42 -0.44 -0.38
C -0.62 -0.89 0.41
C -1.44 0.04 1.05
C -2.55 -0.48 1.90
C -3.45 0.50 2.61
O -2.74 -1.68 2.01
C -1.20 1.40 0.90
C -0.15 1.86 0.10
C 0.07 3.34 -0.04
C 0.67 0.94 -0.55
C 1.81 1.34 -1.45
O 3.07 0.92 -0.94
H 1.99 -4.43 -1.72
H 3.12 -3.12 -1.37
H 2.07 -3.03 -2.79
H 1.13 -2.97 0.12
H 0.07 -2.90 -1.30
H -0.83 -1.94 0.56
H -3.94 1.16 1.89
H -4.20 -0.05 3.16
H -2.87 1.12 3.29
H -1.83 2.12 1.40
H -0.61 3.89 0.61
H 1.09 3.62 0.23
H -0.10 3.68 -1.06
H 1.87 2.42 -1.53
H 1.64 0.93 -2.45
H 3.03 -0.04 -0.91

### C=CCCC(=O)C(=O)CC(=C)C, C10H14O2

Rotational constants (GHz): 1.704, 0.410, 0.398

26
C10H14O2
C -2.66 3.33 -1.91
C -2.81 2.50 -0.87
C -1.70 2.09 0.04
C -1.47 0.59 -0.01
C -0.38 0.14 0.93
O 0.24 0.88 1.66
C -0.09 -1.37 0.95
O -0.89 -2.14 0.47
C 1.24 -1.79 1.53
C 2.26 -1.70 0.42
C 3.03 -0.62 0.28
C 2.29 -2.86 -0.53
H -1.70 3.76 -2.15
H -3.50 3.59 -2.55
H -3.79 2.09 -0.67
H -1.93 2.38 1.07
H -0.78 2.61 -0.23
H -1.20 0.25 -1.01
H -2.38 0.03 0.24
H 1.15 -2.82 1.89
H 1.50 -1.12 2.35
H 3.74 -0.54 -0.53
H 2.97 0.21 0.98
H 2.97 -2.67 -1.36
H 1.29 -3.06 -0.93
H 2.61 -3.76 -0.02

### OCC[C@@H]1C=C1C1CCC1, C9H14O

Rotational constants (GHz): 4.391, 0.519, 0.497

24
C9H14O
O -2.03 -1.59 3.19
C -2.79 -0.82 2.27
C -1.93 0.07 1.40
C -0.97 -0.73 0.54
C 0.44 -1.03 0.99
C 0.33 -0.14 0.05
C 0.92 0.80 -0.90
C 2.45 0.96 -0.95
C 2.34 1.08 -2.48
C 0.97 0.39 -2.40
H -1.36 -2.05 2.67
H -3.41 -1.47 1.64
H -3.47 -0.22 2.88
H -1.36 0.76 2.03
H -2.58 0.67 0.76
H -1.47 -1.46 -0.10
H 1.06 -1.59 1.67
H 0.43 1.77 -0.81
H 2.89 1.78 -0.39
H 2.94 0.03 -0.66
H 2.24 2.12 -2.79
H 3.11 0.61 -3.09
H 1.06 -0.69 -2.49
H 0.17 0.74 -3.05